**Calculated geometry of Cc1ccc2c(N)c[nH]c2c1, C9H10N2 (gas phase, Å, at the energy minimum)**

21
Cc1ccc2c(N)c[nH]c2c1 C9H10N2
C -0.5847 -1.3174 3.0976
C -0.2918 -0.6678 1.7740
C 0.1399 0.6768 1.7421
C 0.4215 1.3239 0.5554
C 0.2702 0.6233 -0.6485
C 0.4567 0.9669 -2.0275
N 0.9430 2.2070 -2.4792
C 0.1543 -0.1463 -2.7602
N -0.2065 -1.1751 -1.8989
C -0.1536 -0.7200 -0.6106
C -0.4379 -1.3727 0.5914
H 0.2957 -1.3079 3.7408
H -0.8969 -2.3516 2.9675
H -1.3793 -0.7883 3.6240
H 0.2531 1.2066 2.6791
H 0.7629 2.3506 0.5590
H 0.8486 2.3139 -3.4776
H 0.4749 2.9778 -2.0255
H 0.1731 -0.2995 -3.8250
H -0.4792 -2.0949 -2.1818
H -0.7637 -2.4052 0.6039

Rotational constants (GHz): 2.619, 0.816, 0.625